Bond lengths and angles (computed, gas phase, atoms numbered as in the SMILES, hydrogens last)

**C=C(C)C(=C=O)CBr**

bond	length (Å)
C1=C2	1.339
C2-C3	1.501
C2-C4	1.468
C4=C5	1.327
C5=O6	1.159
C4-C7	1.485
C7-Br8	1.970

angle	value (degrees)
C1-C2-C3	122.0
C1-C2-C4	121.4
C3-C2-C4	116.6
C2-C4-C5	119.7
C2-C4-C7	123.4
C5-C4-C7	116.9
C4-C5-O6	179.0
C4-C7-Br8	113.1

**N#CCNc1cccc(Cl)c1**

bond	length (Å)
N1#C2	1.156
C2-C3	1.479
C3-N4	1.440
N4-C5	1.400
C5:C6	1.395
C6:C7	1.391
C7:C8	1.387
C8:C9	1.390
C9-Cl10	1.731
C9:C11	1.383
C11:C5	1.398

angle	value (degrees)
N1-C2-C3	178.7
C2-C3-N4	114.3
C3-N4-C5	119.9
N4-C5-C6	122.5
N4-C5-C11	118.2
C6-C5-C11	119.3
C5-C6-C7	119.8
C6-C7-C8	121.4
C7-C8-C9	118.0
C8-C9-Cl10	119.4
C8-C9-C11	121.9
Cl10-C9-C11	118.8
C9-C11-C5	119.6